## Reaction thermochemistry, computed (gas phase, 298.15 K, machine-learned potential, ±3 kJ/mol)

reaction	ΔH (kJ/mol)	ΔG (kJ/mol)
Oc1cccc(CCCl)c1 + ClCl (chlorine) -> Oc1cccc(CC(Cl)Cl)c1 + Cl (hydrogen chloride)	-113.7	-109.4
CS(=O)(=O)c1ccc(CCO)cc1C#CCl -> C=Cc1ccc(S(C)(=O)=O)c(C#CCl)c1 + O (water)	31.4	-16.3
C=CN=[N+]=[N-] + C#C (acetylene) -> C=Cn1ccnn1	-267.8	-215.2
CC(=O)OCNS(=O)(=O)CCl + ClCl (chlorine) -> CC(=O)OCNS(=O)(=O)C(Cl)Cl + Cl (hydrogen chloride)	-99.6	-94.4
C#Cc1cccc(C(=O)CN(C)C)c1 + O[N+](=O)[O-] (nitric acid) -> C#Cc1ccc([N+](=O)[O-])c(C(=O)CN(C)C)c1 + O (water)	-114.1	-105.0
C#Cc1ccc(C(C)=O)nc1 + ClCl (chlorine) -> C#Cc1cnc(C(C)=O)cc1Cl + Cl (hydrogen chloride)	-117.1	-114.4